Calculated reaction thermochemistry (isolated molecules, 298.15 K, ±0.6 kcal/mol):

reaction: type, heat of reaction (kcal/mol), Gibbs energy of reaction (kcal/mol)
N#Cc1cccc(O)n1 + ClCl → N#Cc1nc(O)ccc1Cl + Cl: chlorination of the aromatic ring, -25.8, -25.3
N#Cc1cccc(O)n1 + O[N+](=O)[O-] → N#Cc1nc(O)ccc1[N+](=O)[O-] + O: nitration of the aromatic ring with nitric acid, -22.0, -20.6
N#Cc1cccc(O)n1 + O[N+](=O)[O-] → N#Cc1ccc([N+](=O)[O-])c(O)n1 + O: nitration of the aromatic ring with nitric acid, -24.5, -22.9
N#Cc1cccc(O)n1 + ClCl → N#Cc1ccc(Cl)c(O)n1 + Cl: chlorination of the aromatic ring, -26.1, -25.6
N#Cc1cccc(O)n1 + O → NC(=O)c1cccc(O)n1: addition of water to the C≡N bond, -23.6, -12.3